**Enthalpies of homolysis (computed, isolated molecules, 298.15 K, some bonds left out, from a machine-learned potential, ±2 kJ/mol)**

Cc1nnc[nH]1:

bond	radicals formed	enthalpy of homolysis (kJ/mol)
C-H	[CH2]c1nnc[nH]1 + [H]	386
C-C	[CH3] + [c]1nnc[nH]1	470
C-H	Cc1nn[c][nH]1 + [H]	494

Cc1nnccc1CN:

bond	radicals formed	enthalpy of homolysis (kJ/mol)
C-N	[CH2]c1ccnnc1C + [NH2]	306
C-H	Cc1nnccc1[CH]N + [H]	325
C-H	[CH2]c1nnccc1CN + [H]	385
C-C	Cc1[c]ccnn1 + [CH2]N	392
N-H	Cc1nnccc1C[NH] + [H]	416
C-C	[CH3] + NCc1[c]nncc1	419
C-H	Cc1nn[c]cc1CN + [H]	454
C-H	Cc1nnc[c]c1CN + [H]	464

Cc1nncn1CCO:

bond	radicals formed	enthalpy of homolysis (kJ/mol)
C-C	[CH2]n1cnnc1C + [CH2]O	344
C-H	[CH2]c1nncn1CCO + [H]	384
C-H	Cc1nncn1[CH]CO + [H]	397
C-O	[CH2]Cn1cnnc1C + [OH]	399
C-H	Cc1nncn1C[CH]O + [H]	402
O-H	Cc1nncn1CC[O] + [H]	447
C-C	[CH3] + OCCn1[c]nnc1	470
C-H	Cc1nn[c]n1CCO + [H]	492

Cc1nncnc1F:

bond	radicals formed	enthalpy of homolysis (kJ/mol)
C-H	[CH2]c1nncnc1F + [H]	385
C-C	[CH3] + Fc1[c]nncn1	435
C-H	Cc1nn[c]nc1F + [H]	465
C-F	Cc1[c]ncnn1 + [F]	517

Cc1nnncc1CN:

bond	radicals formed	enthalpy of homolysis (kJ/mol)
C-N	[CH2]c1cnnnc1C + [NH2]	306
C-H	Cc1nnncc1[CH]N + [H]	324
C-H	[CH2]c1nnncc1CN + [H]	386
C-C	Cc1[c]cnnn1 + [CH2]N	395
C-C	[CH3] + NCc1[c]nnnc1	418
N-H	Cc1nnncc1C[NH] + [H]	419
C-H	Cc1nnn[c]c1CN + [H]	449

Cc1nnsc1[N+](=O)[O-]:

bond	radicals formed	enthalpy of homolysis (kJ/mol)
C-N	Cc1[c]snn1 + O=[N+][O-]	291
C-H	[CH2]c1nnsc1[N+](=O)[O-] + [H]	379
C-C	[CH3] + O=[N+]([O-])c1[c]nns1	471